Calculated geometry (isolated molecules, Å, at the energy minimum)

24
C8H11F3O2
H 1.65 -1.86 -2.20
C -1.05 -0.26 1.11
C -0.84 0.84 2.13
F -3.39 0.08 -0.76
H -0.58 1.67 0.08
C 1.83 -1.55 -1.17
H -1.58 0.94 2.91
H 2.68 -0.02 0.62
H 2.93 0.22 -1.75
H 0.17 1.10 2.41
F -2.46 1.83 -1.58
H -1.95 -0.84 1.27
H 0.25 -0.01 -1.28
C -1.27 1.17 0.75
C -3.19 1.39 -0.55
C 3.09 -0.68 -1.15
O -2.60 1.64 0.63
H 2.01 -2.44 -0.57
O 3.47 -0.34 0.17
F -4.36 1.99 -0.57
H 3.93 -1.23 -1.58
C 0.65 -0.80 -0.64
H 0.50 -1.81 1.18
C 0.10 -1.01 0.56

Structure: OCC/C=C/[C@H]1C[C@@H]1OC(F)(F)F

24
C8H11F3O2
H -2.42 -0.14 1.38
F -0.43 2.76 -2.88
C -1.43 -0.50 1.15
H -1.79 -0.21 -0.88
H 0.74 0.12 3.75
H 0.99 -2.49 -2.13
H -0.65 -1.77 -2.51
F 1.63 2.27 -2.46
C 0.83 -0.30 -1.87
C 0.36 1.95 -2.20
H 1.89 -0.13 -1.91
H 0.20 -1.58 2.05
O 1.04 0.95 1.95
H -1.17 -1.29 3.11
C 0.24 -0.97 -0.65
C -1.07 -0.53 -0.14
H -0.60 1.12 3.20
F 0.18 2.19 -0.89
C -0.56 -0.85 2.32
C 0.30 -1.68 -1.99
H 0.98 -1.26 0.08
O 0.07 0.69 -2.54
C 0.14 0.39 2.88
H 0.53 1.24 1.18

Structure: OCC/C=C\[C@H]1C[C@H]1OC(F)(F)F

24
C8H11F3O2
O -1.64 -0.26 1.91
H 1.18 0.88 -1.87
C -1.24 1.81 -0.13
C 2.23 0.50 0.01
C -2.04 0.57 -0.36
H 3.14 0.29 -0.53
H -1.43 -0.21 -0.81
O 1.25 -1.52 -1.08
F 1.83 -3.54 -1.52
C 1.09 -0.45 -0.16
H -1.79 2.68 0.22
H 0.53 2.91 -0.10
C -2.63 0.06 0.96
C 1.84 -2.61 -0.58
C 0.08 1.94 -0.30
H -3.33 0.81 1.36
C 1.02 0.89 -0.80
H 0.45 -0.68 0.67
F 3.11 -2.40 -0.22
H 2.35 0.94 0.99
H -3.19 -0.85 0.79
F 1.20 -3.09 0.49
H -1.15 0.55 2.11
H -2.86 0.79 -1.04

Structure: OCC/C=C\[C@H]1C[C@@H]1OC(F)(F)F

30
C10H18O2
H -1.36 2.68 0.53
H -0.09 -1.98 -1.22
C -0.83 -0.73 0.37
H 1.77 1.25 -1.28
H 0.12 -0.61 2.31
C 2.24 -0.86 -1.44
H -0.60 1.64 2.63
C 1.66 -1.36 -0.12
H -2.34 1.94 2.72
C 1.63 0.42 -1.99
C 0.17 -1.76 -0.18
H -1.63 0.78 -1.87
H 0.42 1.01 0.37
C -1.58 1.63 0.71
O -1.84 0.00 2.49
H 1.83 -0.62 0.67
C -0.63 1.01 -1.50
H 0.02 -2.68 0.38
H 2.11 -1.64 -2.20
H -2.59 1.43 0.33
H -0.45 2.08 -1.66
C -0.57 0.73 -0.00
C -0.87 -0.84 1.90
H -1.14 -1.86 2.19
C -1.57 1.36 2.21
H 2.24 -2.24 0.17
H 2.14 0.70 -2.91
O 0.26 0.24 -2.29
H -1.83 -1.00 0.01
H 3.31 -0.70 -1.33

Structure: C1CC[C@H]2COCC[C@@H]2COC1

29
C12H16O
H -0.68 -4.18 -0.13
C 1.48 -0.10 0.11
C 0.91 -1.30 -0.02
C -1.51 -3.55 0.18
H 1.26 -2.12 0.58
C 0.55 2.22 0.29
C -0.57 -0.40 -1.80
H 0.61 2.98 3.06
H 0.41 4.37 2.01
H -0.33 1.62 -2.30
C 1.13 3.62 2.35
H 2.29 0.04 0.82
C -0.01 0.80 -1.67
H 0.14 3.05 -0.29
H 0.09 -2.41 -1.63
H -1.96 -3.80 1.12
O 2.80 2.61 0.99
H -1.35 -0.55 -2.55
H -3.45 -2.90 -0.69
C -2.40 -3.01 -0.91
C 1.05 1.12 -0.66
H 1.97 4.11 2.84
H 1.93 1.53 -1.17
H -0.28 1.84 0.90
C 1.62 2.79 1.19
H -2.17 -3.29 -1.93
H -1.85 -1.39 0.49
C -0.22 -1.59 -0.97
C -1.43 -2.10 -0.21

Structure: CC(=O)C[C@@H]1C=C[C@H](C2CC2)C=C1

29
C12H16O
H -2.26 -1.24 0.75
C 2.68 -2.59 1.99
H -3.18 3.89 -2.52
C -1.22 0.02 -0.75
H 3.89 -0.82 1.40
H 2.23 0.41 -0.67
H 0.31 1.00 -1.99
C -2.33 2.08 -1.78
H 2.80 -3.66 2.01
H -1.68 1.89 0.25
H -2.20 4.07 -1.05
C 2.11 -1.96 0.75
H 2.43 -2.13 2.94
H -1.65 -0.52 -1.60
H 1.57 -0.18 1.73
H -3.09 0.95 -0.17
H 1.86 -2.63 -0.06
C -2.10 1.25 -0.53
O -2.07 1.66 -2.88
C -0.21 -1.20 1.19
C 1.19 -0.76 0.88
C -1.28 -0.87 0.46
H -0.34 -1.84 2.06
H -3.81 3.39 -0.93
C 0.18 0.41 -1.09
C -2.92 3.45 -1.57
H 4.28 -2.34 0.46
C 3.57 -1.80 1.06
C 1.25 0.08 -0.35

Structure: CC(=O)C[C@@H]1C=C[C@@H](C2CC2)C=C1